## Vibrations, computed (isolated molecules, harmonic)

### Clc1ccc([C@@H]2O[C@@H]2Cl)cc1, C8H6Cl2O

Vibrational wavenumbers, cm⁻¹: 43, 63, 131, 165, 274, 299, 342, 379, 415, 454, 502, 559, 637, 662, 716, 748, 826, 842, 854, 873, 947, 966, 989, 1036, 1105, 1120, 1122, 1136, 1195, 1225, 1275, 1314, 1327, 1339, 1418, 1458, 1536, 1623, 1651, 3133, 3178, 3180, 3206, 3214, 3219
Zero-point energy: 75.3 kcal/mol
Entropy at 298.15 K (vibrations below 60 cm^-1 counted as 60): 410.6 J/(mol K)
Rotational constants (GHz): 2.080, 0.395, 0.370

### Clc1ccc([C@@H]2O[C@H]2Cl)cc1, C8H6Cl2O

Vibrational wavenumbers, cm⁻¹: 48, 57, 121, 164, 238, 274, 349, 368, 415, 420, 496, 530, 638, 696, 718, 795, 826, 844, 853, 871, 951, 970, 988, 1035, 1110, 1120, 1121, 1137, 1194, 1228, 1273, 1300, 1316, 1334, 1418, 1463, 1535, 1623, 1651, 3155, 3174, 3182, 3196, 3214, 3216
Zero-point energy: 75.2 kcal/mol
Entropy at 298.15 K (vibrations below 60 cm^-1 counted as 60): 414.1 J/(mol K)
Rotational constants (GHz): 3.357, 0.300, 0.288

### FC(F)(F)[C@@H]1O[C@@H]1Br, C3H2BrF3O

Vibrational wavenumbers, cm⁻¹: 41, 113, 206, 245, 325, 406, 469, 531, 592, 632, 719, 842, 889, 960, 1110, 1133, 1196, 1214, 1275, 1328, 1344, 1495, 3160, 3187
Zero-point energy: 33.5 kcal/mol
Entropy at 298.15 K (vibrations below 60 cm^-1 counted as 60): 368.6 J/(mol K)
Rotational constants (GHz): 2.819, 0.872, 0.776